# Computed vibrations (isolated molecules, harmonic)

## O=C(CCF)O/N=C\O, C4H6FNO3

Vibrational wavenumbers, cm⁻¹: 38, 105, 112, 115, 130, 211, 276, 392, 516, 548, 552, 560, 645, 784, 806, 900, 945, 992, 1062, 1097, 1103, 1163, 1193, 1235, 1314, 1322, 1360, 1398, 1443, 1464, 1528, 1714, 1830, 3080, 3088, 3121, 3147, 3248, 3741
Zero-point energy: 2.993 eV
Entropy at 298.15 K (vibrations below 60 cm^-1 counted as 60): 401.1 J/(mol K)
Rotational constants (GHz): 4.037, 0.711, 0.609

## c1ccc([C@@H]2CCO2)cc1, C9H10O

Vibrational wavenumbers, cm⁻¹: 32, 79, 126, 218, 307, 370, 410, 526, 598, 626, 704, 712, 765, 801, 862, 876, 931, 943, 966, 991, 1007, 1018, 1028, 1038, 1051, 1091, 1117, 1172, 1177, 1193, 1219, 1242, 1258, 1275, 1324, 1348, 1352, 1394, 1487, 1495, 1532, 1538, 1634, 1655, 3022, 3043, 3090, 3104, 3155, 3169, 3182, 3192, 3202, 3209
Zero-point energy: 4.578 eV
Entropy at 298.15 K (vibrations below 60 cm^-1 counted as 60): 380.3 J/(mol K)
Rotational constants (GHz): 3.624, 0.849, 0.753

## CC(=O)NCN[C@@H]1CCN[C@H](Cl)CC1, C9H18ClN3O

Vibrational wavenumbers, cm⁻¹: 37, 44, 51, 68, 71, 95, 157, 196, 235, 268, 274, 320, 331, 352, 359, 413, 443, 470, 474, 555, 588, 626, 633, 654, 733, 782, 792, 836, 863, 888, 902, 919, 954, 989, 1006, 1021, 1054, 1057, 1074, 1104, 1127, 1133, 1153, 1178, 1198, 1217, 1251, 1272, 1277, 1286, 1308, 1331, 1340, 1367, 1373, 1384, 1391, 1397, 1404, 1428, 1431, 1476, 1479, 1486, 1489, 1496, 1496, 1505, 1510, 1516, 1556, 1744, 2976, 2999, 3027, 3034, 3044, 3048, 3056, 3056, 3083, 3088, 3097, 3098, 3104, 3136, 3155, 3518, 3546, 3644
Zero-point energy: 7.650 eV
Entropy at 298.15 K (vibrations below 60 cm^-1 counted as 60): 513.4 J/(mol K)
Rotational constants (GHz): 1.190, 0.294, 0.269

## N[C@@H](C(=O)NCO)c1ccccc1, C9H12N2O2

Vibrational wavenumbers, cm⁻¹: 29, 46, 55, 112, 121, 215, 220, 240, 287, 321, 373, 410, 470, 494, 507, 562, 590, 617, 627, 682, 709, 746, 791, 849, 862, 868, 929, 948, 993, 1008, 1018, 1048, 1053, 1089, 1092, 1100, 1115, 1162, 1176, 1200, 1226, 1265, 1309, 1327, 1347, 1356, 1386, 1410, 1447, 1488, 1510, 1531, 1550, 1634, 1651, 1658, 1733, 3039, 3063, 3147, 3180, 3186, 3194, 3201, 3209, 3501, 3587, 3618, 3787
Zero-point energy: 5.658 eV
Entropy at 298.15 K (vibrations below 60 cm^-1 counted as 60): 459.7 J/(mol K)
Rotational constants (GHz): 1.614, 0.440, 0.423

## C[C@@H](CC1CCC1)OC(=O)CC(C)(C)C, C13H24O2

Vibrational wavenumbers, cm⁻¹: 20, 30, 42, 62, 65, 103, 138, 158, 190, 208, 230, 243, 256, 277, 287, 307, 313, 332, 378, 395, 411, 437, 456, 477, 486, 635, 640, 738, 771, 794, 813, 828, 886, 912, 925, 932, 938, 949, 954, 956, 962, 966, 982, 995, 1020, 1051, 1060, 1072, 1130, 1148, 1157, 1163, 1187, 1207, 1234, 1237, 1258, 1265, 1272, 1274, 1283, 1287, 1302, 1321, 1324, 1360, 1379, 1394, 1404, 1409, 1411, 1421, 1434, 1477, 1479, 1483, 1486, 1489, 1491, 1492, 1496, 1509, 1512, 1515, 1518, 1522, 1780, 3020, 3024, 3028, 3032, 3042, 3045, 3050, 3057, 3058, 3068, 3070, 3080, 3101, 3102, 3104, 3108, 3108, 3111, 3113, 3117, 3121, 3125, 3131, 3136
Zero-point energy: 9.580 eV
Entropy at 298.15 K (vibrations below 60 cm^-1 counted as 60): 555.1 J/(mol K)
Rotational constants (GHz): 1.145, 0.263, 0.251

## CC(=O)[C@@]12[C@H](CC[C@@H]1S)OCN2C, C9H15NO2S

Vibrational wavenumbers, cm⁻¹: 44, 81, 110, 154, 167, 177, 189, 200, 211, 246, 253, 311, 334, 356, 399, 442, 491, 554, 588, 623, 636, 673, 693, 770, 832, 867, 921, 936, 962, 966, 997, 1011, 1043, 1051, 1081, 1106, 1122, 1156, 1164, 1180, 1205, 1215, 1226, 1234, 1262, 1280, 1294, 1301, 1328, 1341, 1376, 1401, 1407, 1448, 1462, 1468, 1482, 1488, 1502, 1518, 1525, 1551, 1747, 2656, 2981, 3008, 3009, 3050, 3060, 3070, 3078, 3083, 3122, 3128, 3136, 3137, 3147, 3164
Zero-point energy: 6.384 eV
Entropy at 298.15 K (vibrations below 60 cm^-1 counted as 60): 471.2 J/(mol K)
Rotational constants (GHz): 0.925, 0.699, 0.642